Proton affinities of CC(=O)c1ccc2ccc(Br)cc2n1, calculated (isolated molecules, 298.15 K, machine-learned potential, ±0.6 kcal/mol):

ion formed	atom	proton affinity (kcal/mol)
CC(=O)c1ccc2ccc(Br)cc2[nH+]1	N	224.2
CC(=[OH+])c1ccc2ccc(Br)cc2n1	O	209.4